Computed enthalpies of isomers (isolated molecules, 298.15 K):

**C12H21N3O2S (±1.2 kJ/mol)**

isomer: enthalpy above the lowest of these (kJ/mol)
C[C@@H]1NCC[C@@H]1NC(=O)[C@@]12CSCC[C@@H]1NCO2: 0
C[C@@H]1NCC[C@H]1NC(=O)[C@@]12CSCC[C@@H]1NCO2: 2
C[C@@H]1NCC[C@@H]1NC(=O)[C@]12CSCC[C@@H]1NCO2: 14
C[C@@H]1NCC[C@H]1NC(=O)[C@@]12CSCC[C@H]1NCO2: 18

**C8H17O4P (±2 kJ/mol)**

COC(CP(C)C)(OC)OC(C)=O: 0
COC(COC(C)=O)(OC)P(C)C: 55

**C5H8O2S (±0.8 kJ/mol)**

C=C[C@@H](S)O/C=C\O: 0
C=C[C@@H](S)O/C=C/O: 21